Computed deprotonation enthalpies of C=C(C)CNC(=O)C(N)c1cccs1 (gas phase, 298.15 K, ±2 kJ/mol)

ion formed,atom,deprotonation enthalpy (kJ/mol)
C=C(C)C[N-]C(=O)C(N)c1cccs1,N,1472
C=C(C)CNC(=O)[C-](N)c1cccs1,C,1497
C=C(C)CNC(=O)C([NH-])c1cccs1,N,1543